Calculated positions (Å) and forces (kcal/mol/Å, ±0.2), one bond to hydrogen stretched or pressed. Atoms in the order of the SMILES, hydrogens last

molecule                    bond    relaxed length (Å)  length (Å)  force on H, away from its neighbour (kcal/mol/Å)  energy above the relaxed shape (kcal/mol)
C1CNOC1                     N3–H10  1.015               0.893       179.8                                             9.5
C#C[C@H](O)CCC              C1–H8   1.062               1.274       -110.5                                            14.3
CO/C=C/[C@H](C=O)[S@](C)=O  C5–H16  1.092               1.201       -59.5                                             3.6

C1CNOC1

12
positions, forces
C 0.767 -0.029 -0.595 0.7 0.1 0.0
C 0.391 0.843 0.608 -2.1 0.7 -3.2
N -1.059 0.631 0.697 59.6 -23.3 -165.0
O -1.148 -0.809 0.529 0.2 1.4 -1.4
C -0.426 -0.998 -0.677 -0.1 -0.1 0.3
H 0.853 0.560 -1.505 0.0 -0.4 0.4
H 1.708 -0.547 -0.426 0.0 0.1 -0.2
H 0.910 0.502 1.506 -0.4 -0.3 0.7
H 0.589 1.900 0.450 0.4 -0.1 0.0
H -1.339 0.735 1.539 -58.2 22.0 168.7
H -1.065 -0.756 -1.528 0.0 0.0 -0.2
H -0.141 -2.045 -0.712 -0.1 -0.2 0.0

C#C[C@H](O)CCC

17
positions, forces
C 1.241 2.600 2.060 36.8 58.4 89.8
C 0.851 1.973 1.108 -0.9 -1.3 -1.6
C 0.372 1.226 -0.062 0.4 0.6 -1.3
O -0.812 1.809 -0.596 0.2 0.3 0.1
C 0.055 -0.219 0.283 0.0 -0.9 0.3
C -0.359 -1.034 -0.933 0.0 0.2 0.0
C -0.650 -2.482 -0.567 -0.5 0.0 -0.4
H 1.654 3.257 3.071 -36.0 -57.0 -87.6
H 1.163 1.242 -0.821 -0.4 -0.1 0.2
H -0.669 2.754 -0.676 0.0 -0.6 0.2
H -0.740 -0.222 1.032 0.1 0.0 0.0
H 0.940 -0.660 0.747 -0.3 0.3 -0.1
H 0.438 -0.993 -1.680 0.0 -0.1 0.1
H -1.238 -0.577 -1.387 0.0 0.0 0.0
H -1.460 -2.543 0.161 0.3 0.0 -0.2
H -0.944 -3.061 -1.442 0.1 0.2 0.4
H 0.226 -2.959 -0.129 0.2 -0.2 0.1

CO/C=C/[C@H](C=O)[S@](C)=O

20
positions, forces
C 2.368 -1.715 0.765 0.5 -0.2 0.5
O 1.254 -2.384 0.201 -0.6 0.2 -0.4
C 0.335 -1.601 -0.390 -0.5 -1.0 0.0
C 0.367 -0.267 -0.513 -0.9 -0.9 -1.2
C -0.750 0.450 -1.168 -23.0 -28.7 -39.0
C -0.418 1.829 -1.666 -0.7 0.3 -2.7
O 0.508 2.486 -1.254 -0.2 -1.0 0.4
S -2.248 0.647 -0.048 -0.4 -1.6 -2.0
C -1.387 1.328 1.368 0.2 0.1 0.0
O -2.642 -0.731 0.318 0.1 0.6 0.4
H 3.000 -2.486 1.191 -0.1 0.3 -0.1
H 2.048 -1.024 1.546 -0.1 0.0 0.1
H 2.916 -1.165 -0.001 0.1 0.1 -0.2
H -0.487 -2.189 -0.778 0.7 0.6 0.1
H 1.168 0.337 -0.113 -0.2 0.2 -0.4
H -1.257 -0.179 -2.056 25.1 31.5 43.8
H -1.111 2.243 -2.417 0.0 -0.1 0.5
H -2.149 1.537 2.115 0.0 0.0 -0.2
H -0.871 2.244 1.082 -0.1 0.0 0.2
H -0.692 0.578 1.734 0.3 -0.2 0.2